Computed bonds broken and formed (gas phase, 298.15 K, bond dissociation enthalpies in kcal/mol, from a machine-learned potential, ±0.4 kcal/mol)

N#CCO[SiH3] + ClCl -> N#CC(Cl)O[SiH3] + Cl
Broken: C-H in N#CCO[SiH3] 87.0, Cl-Cl in ClCl 57.8
Formed: C-Cl in N#CC(Cl)O[SiH3] 68.3, H-Cl in Cl 103.0
ΔH = 144.8 - 171.3 = -26.5 kcal/mol